Enthalpies of homolysis, computed (isolated molecules, 298.15 K, some bonds left out, ±0.02 eV)

C1CC2OCSC2C1

{"bond": "C-H", "radicals_formed": "[CH]1CC2OCSC2C1 + hydrogen atom, [H]", "enthalpy_of_homolysis_ev": 4.274}
{"bond": "C-H", "radicals_formed": "[CH]1CCC2SCOC12 + hydrogen atom, [H]", "enthalpy_of_homolysis_ev": 4.260}
{"bond": "C-H", "radicals_formed": "[CH]1CCC2OCSC12 + hydrogen atom, [H]", "enthalpy_of_homolysis_ev": 4.225}
{"bond": "C-H", "radicals_formed": "C1C[C]2OCSC2C1 + hydrogen atom, [H]", "enthalpy_of_homolysis_ev": 4.154}
{"bond": "C-H", "radicals_formed": "C1C[C]2SCOC2C1 + hydrogen atom, [H]", "enthalpy_of_homolysis_ev": 4.061}
{"bond": "C-H", "radicals_formed": "[CH]1OC2CCCC2S1 + hydrogen atom, [H]", "enthalpy_of_homolysis_ev": 3.977}

C1CC2OCSCC2N1

{"bond": "C-H", "radicals_formed": "[CH]1CNC2CSCOC12 + hydrogen atom, [H]", "enthalpy_of_homolysis_ev": 4.311}
{"bond": "C-H", "radicals_formed": "C1C[C]2OCSCC2N1 + hydrogen atom, [H]", "enthalpy_of_homolysis_ev": 4.239}
{"bond": "N-H", "radicals_formed": "C1CC2OCSCC2[N]1 + hydrogen atom, [H]", "enthalpy_of_homolysis_ev": 4.073}
{"bond": "C-H", "radicals_formed": "[CH]1SCOC2CCNC12 + hydrogen atom, [H]", "enthalpy_of_homolysis_ev": 4.068}
{"bond": "C-H", "radicals_formed": "[CH]1CC2OCSCC2N1 + hydrogen atom, [H]", "enthalpy_of_homolysis_ev": 4.040}
{"bond": "C-H", "radicals_formed": "[CH]1OC2CCNC2CS1 + hydrogen atom, [H]", "enthalpy_of_homolysis_ev": 4.030}
{"bond": "C-H", "radicals_formed": "C1CC2OCSC[C]2N1 + hydrogen atom, [H]", "enthalpy_of_homolysis_ev": 3.839}

C1CC2OCSCC2O1

{"bond": "C-H", "radicals_formed": "[CH]1COC2CSCOC12 + hydrogen atom, [H]", "enthalpy_of_homolysis_ev": 4.361}
{"bond": "C-H", "radicals_formed": "C1C[C]2OCSCC2O1 + hydrogen atom, [H]", "enthalpy_of_homolysis_ev": 4.200}
{"bond": "C-H", "radicals_formed": "[CH]1CC2OCSCC2O1 + hydrogen atom, [H]", "enthalpy_of_homolysis_ev": 4.122}
{"bond": "C-H", "radicals_formed": "[CH]1OC2CCOC2CS1 + hydrogen atom, [H]", "enthalpy_of_homolysis_ev": 4.077}
{"bond": "C-H", "radicals_formed": "[CH]1SCOC2CCOC12 + hydrogen atom, [H]", "enthalpy_of_homolysis_ev": 4.046}
{"bond": "C-H", "radicals_formed": "C1CC2OCSC[C]2O1 + hydrogen atom, [H]", "enthalpy_of_homolysis_ev": 3.916}

C1CC2SC2CCS1

{"bond": "C-H", "radicals_formed": "C1C[C]2SC2CCS1 + hydrogen atom, [H]", "enthalpy_of_homolysis_ev": 4.185}
{"bond": "C-H", "radicals_formed": "[CH]1CC2SC2CCS1 + hydrogen atom, [H]", "enthalpy_of_homolysis_ev": 4.081}
{"bond": "C-H", "radicals_formed": "[CH]1CSCCC2SC12 + hydrogen atom, [H]", "enthalpy_of_homolysis_ev": 4.071}

C1CC2SC2CO1

{"bond": "C-H", "radicals_formed": "C1C[C]2SC2CO1 + hydrogen atom, [H]", "enthalpy_of_homolysis_ev": 4.317}
{"bond": "C-H", "radicals_formed": "C1CC2S[C]2CO1 + hydrogen atom, [H]", "enthalpy_of_homolysis_ev": 4.307}
{"bond": "C-H", "radicals_formed": "[CH]1CC2SC2CO1 + hydrogen atom, [H]", "enthalpy_of_homolysis_ev": 4.149}